Conformers, computed (isolated molecules, atoms numbered as in the SMILES, hydrogens last, from a machine-learned potential, ±0.1 kcal/mol)

O=CC/C(O)=C\Oc1ccccc1

| conformer | shape | ΔE (kcal/mol) |
| --- | --- | --- |
| 1 | O1-C2-C3-C4 -11°; C2-C3-C4-O5 49°; C3-C4-O5-H17 -45°; C4-C6-O7-C8 136°; C6-O7-C8-C9 163°; hydrogen bond O5-H···O1 1.97 Å | 0.00 |
| 2 | O1-C2-C3-C4 -12°; C2-C3-C4-O5 51°; C3-C4-O5-H17 -45°; C4-C6-O7-C8 -128°; C6-O7-C8-C9 -164°; hydrogen bond O5-H···O1 1.98 Å | 0.30 |
| 3 | O1-C2-C3-C4 -13°; C2-C3-C4-O5 51°; C3-C4-O5-H17 -45°; C4-C6-O7-C8 -134°; C6-O7-C8-C9 -163°; hydrogen bond O5-H···O1 1.98 Å | 0.30 |

O=CC/C(O)=C/[SiH3]

| conformer | shape | ΔE (kcal/mol) |
| --- | --- | --- |
| 1 | O1-C2-C3-C4 -30°; C2-C3-C4-O5 47°; C3-C4-O5-H11 -28°; hydrogen bond O5-H···O1 1.88 Å | 0.00 |
| 2 | O1-C2-C3-C4 134°; C2-C3-C4-O5 69°; C3-C4-O5-H11 -178° | 0.46 |
| 3 | O1-C2-C3-C4 146°; C2-C3-C4-O5 -66°; C3-C4-O5-H11 179° | 0.81 |
| 4 | O1-C2-C3-C4 139°; C2-C3-C4-O5 75°; C3-C4-O5-H11 18° | 3.89 |

O=CC/C(O)=C/c1ccc(C(F)(F)F)cc1

| conformer | shape | ΔE (kcal/mol) |
| --- | --- | --- |
| 1 | O1-C2-C3-C4 -30°; C2-C3-C4-O5 47°; C3-C4-O5-H20 -27°; C4-C6-C7-C8 3°; C9-C10-C11-F12 155°; hydrogen bond O5-H···O1 1.87 Å | 0.00 |
| 2 | O1-C2-C3-C4 26°; C2-C3-C4-O5 -46°; C3-C4-O5-H20 29°; C4-C6-C7-C8 177°; C9-C10-C11-F12 70°; hydrogen bond O5-H···O1 1.87 Å | 0.02 |
| 3 | O1-C2-C3-C4 134°; C2-C3-C4-O5 67°; C3-C4-O5-H20 175°; C4-C6-C7-C8 137°; C9-C10-C11-F12 64° | 1.90 |
| 4 | O1-C2-C3-C4 -141°; C2-C3-C4-O5 65°; C3-C4-O5-H20 175°; C4-C6-C7-C8 -44°; C9-C10-C11-F12 81° | 2.08 |

O=CC/C(O)=C\c1ccc(C(F)(F)F)cc1

| conformer | shape | ΔE (kcal/mol) |
| --- | --- | --- |
| 1 | O1-C2-C3-C4 -17°; C2-C3-C4-O5 44°; C3-C4-O5-H20 -33°; C4-C6-C7-C8 -43°; C9-C10-C11-F12 -165°; hydrogen bond O5-H···O1 1.87 Å | 0.00 |
| 2 | O1-C2-C3-C4 -16°; C2-C3-C4-O5 43°; C3-C4-O5-H20 -33°; C4-C6-C7-C8 139°; C9-C10-C11-F12 73°; hydrogen bond O5-H···O1 1.87 Å | 0.00 |
| 3 | O1-C2-C3-C4 121°; C2-C3-C4-O5 77°; C3-C4-O5-H20 -176°; C4-C6-C7-C8 37°; C9-C10-C11-F12 161° | 0.19 |
| 4 | O1-C2-C3-C4 23°; C2-C3-C4-O5 -53°; C3-C4-O5-H20 37°; C4-C6-C7-C8 131°; C9-C10-C11-F12 175°; hydrogen bond O5-H···O1 1.94 Å | 0.66 |
| 5 | O1-C2-C3-C4 16°; C2-C3-C4-O5 78°; C3-C4-O5-H20 -174°; C4-C6-C7-C8 46°; C9-C10-C11-F12 163° | 0.68 |